Calculated geometry of ClCSSCCc1ccccc1, C9H11ClS2 (isolated molecules, Å, at the energy minimum)

Rotational constants (GHz): 1.139, 0.300, 0.253

23
ClCSSCCc1ccccc1 C9H11ClS2
S -1.5575 -2.9592 1.7997
C -0.7390 -0.0600 1.4007
C 1.8327 1.1388 -2.0449
Cl 1.4479 -2.9832 1.9641
C -0.1001 -3.5503 2.6587
H 2.0833 3.0792 -2.9326
C -0.6593 2.0475 -1.2294
H 0.3049 -0.3365 1.5320
C 1.4295 2.4306 -2.3674
H -1.6324 2.4030 -0.9140
H 1.3065 -0.6990 -1.0682
C 0.9901 0.3067 -1.3172
C -1.1482 -0.1338 -0.0648
H -1.0673 -1.1681 -0.4007
H -0.8738 0.9529 1.7871
H -0.1243 -3.2290 3.6939
H -0.1416 3.8844 -2.2087
C 0.1801 2.8830 -1.9592
H -2.1920 0.1648 -0.1637
H 2.8023 0.7799 -2.3607
S -1.7684 -1.0685 2.5089
H -0.1081 -4.6346 2.5879
C -0.2653 0.7515 -0.9012